## Electron affinities of radicals (calculated, gas phase, 298.15 K, ±1.9 kJ/mol)

radical: anion | electron affinity (kJ/mol)
C=C[C](C=C)C=O: C=C[C-](C=C)C=O | 205.1
C=C[C](C=O)C(=C)C: C=C[C-](C=O)C(=C)C | 193.0
C=C[C](C=O)C(=O)O: C=C[C-](C=O)C(=O)O | 299.0
C=CC(C=O)C([O])=O: C=CC(C=O)C(=O)[O-] | 390.4